**Acidities, computed (gas phase, 298.15 K, from a machine-learned potential, ±0.019 eV)**

**CSCN=CCS**

| ion formed | atom | deprotonation enthalpy (eV) |
| --- | --- | --- |
| CSCN=CC[S-] | S | 14.973 |

**CSc1cccc(S)n1**

| ion formed | atom | deprotonation enthalpy (eV) |
| --- | --- | --- |
| CSc1cccc([S-])n1 | S | 14.587 |

**ON1CCNCC1**

| ion formed | atom | deprotonation enthalpy (eV) |
| --- | --- | --- |
| [O-]N1CCNCC1 | O | 16.177 |
| ON1CC[N-]CC1 | N | 16.742 |